**Conformers (computed, isolated molecules, atoms numbered as in the SMILES, hydrogens last, machine-learned potential, ±0.4 kJ/mol)**

**C=C[C@H](O/C=C\CC#N)C(=O)OC**

| conformer | shape | relative energy (kJ/mol) |
| --- | --- | --- |
| 1 | C1-C2-C3-O4 -4°; C2-C3-O4-C5 164°; C3-O4-C5-C6 136°; C5-C6-C7-C8 -115°; C2-C3-C10-O11 -70° | 0.0 |
| 2 | C1-C2-C3-O4 -133°; C2-C3-O4-C5 174°; C3-O4-C5-C6 134°; C5-C6-C7-C8 -114°; C2-C3-C10-O11 -95° | 2.8 |
| 3 | C1-C2-C3-O4 0°; C2-C3-O4-C5 163°; C3-O4-C5-C6 132°; C5-C6-C7-C8 121°; C2-C3-C10-O11 111° | 4.7 |
| 4 | C1-C2-C3-O4 -11°; C2-C3-O4-C5 -65°; C3-O4-C5-C6 177°; C5-C6-C7-C8 -121°; C2-C3-C10-O11 123° | 8.4 |

**C=C[C@H](O/C=C\CC#N)C(C)C**

| conformer | shape | relative energy (kJ/mol) |
| --- | --- | --- |
| 1 | C1-C2-C3-O4 -120°; C2-C3-O4-C5 70°; C3-O4-C5-C6 -171°; C5-C6-C7-C8 129°; C2-C3-C10-C11 -59° | 0.0 |
| 2 | C1-C2-C3-O4 9°; C2-C3-O4-C5 75°; C3-O4-C5-C6 -169°; C5-C6-C7-C8 118°; C2-C3-C10-C11 -63° | 1.7 |
| 3 | C1-C2-C3-O4 -125°; C2-C3-O4-C5 70°; C3-O4-C5-C6 -180°; C5-C6-C7-C8 -114°; C2-C3-C10-C11 57° | 1.8 |
| 4 | C1-C2-C3-O4 -131°; C2-C3-O4-C5 66°; C3-O4-C5-C6 -152°; C5-C6-C7-C8 59°; C2-C3-C10-C11 59° | 1.8 |
| 5 | C1-C2-C3-O4 -128°; C2-C3-O4-C5 68°; C3-O4-C5-C6 -176°; C5-C6-C7-C8 124°; C2-C3-C10-C11 61° | 2.3 |

**C=C[C@H](O/C=C/CC#N)C1CC1**

| conformer | shape | relative energy (kJ/mol) |
| --- | --- | --- |
| 1 | C1-C2-C3-O4 7°; C2-C3-O4-C5 81°; C3-O4-C5-C6 -7°; C5-C6-C7-C8 1°; C2-C3-C10-C11 -155° | 0.0 |
| 2 | C1-C2-C3-O4 -119°; C2-C3-O4-C5 68°; C3-O4-C5-C6 -180°; C5-C6-C7-C8 1°; C2-C3-C10-C11 -158° | 0.1 |
| 3 | C1-C2-C3-O4 -134°; C2-C3-O4-C5 76°; C3-O4-C5-C6 -2°; C5-C6-C7-C8 -120°; C2-C3-C10-C11 -87° | 0.1 |
| 4 | C1-C2-C3-O4 13°; C2-C3-O4-C5 79°; C3-O4-C5-C6 -7°; C5-C6-C7-C8 0°; C2-C3-C10-C11 -27° | 3.0 |
| 5 | C1-C2-C3-O4 5°; C2-C3-O4-C5 81°; C3-O4-C5-C6 -7°; C5-C6-C7-C8 119°; C2-C3-C10-C11 88° | 3.5 |

**C=C[C@H](O/C=C\CC#N)C1CC1**

| conformer | shape | relative energy (kJ/mol) |
| --- | --- | --- |
| 1 | C1-C2-C3-O4 -123°; C2-C3-O4-C5 68°; C3-O4-C5-C6 168°; C5-C6-C7-C8 -126°; C2-C3-C10-C11 -87° | 0.0 |
| 2 | C1-C2-C3-O4 -123°; C2-C3-O4-C5 70°; C3-O4-C5-C6 -172°; C5-C6-C7-C8 124°; C2-C3-C10-C11 155° | 1.2 |
| 3 | C1-C2-C3-O4 -122°; C2-C3-O4-C5 72°; C3-O4-C5-C6 -180°; C5-C6-C7-C8 -114°; C2-C3-C10-C11 156° | 1.2 |
| 4 | C1-C2-C3-O4 -1°; C2-C3-O4-C5 161°; C3-O4-C5-C6 153°; C5-C6-C7-C8 -127°; C2-C3-C10-C11 -82° | 1.5 |
| 5 | C1-C2-C3-O4 6°; C2-C3-O4-C5 79°; C3-O4-C5-C6 179°; C5-C6-C7-C8 -119°; C2-C3-C10-C11 87° | 3.1 |